# Calculated electron affinities of radicals (gas phase, 298.15 K, from a machine-learned potential, ±0.5 kcal/mol)

radical: anion; electron affinity (kcal/mol)
[CH2]C(=O)Nc1ccc(C)o1: [CH2-]C(=O)Nc1ccc(C)o1; 42.8
CC(=O)[N]c1ccc(C)o1: CC(=O)[N-]c1ccc(C)o1; 52.2
[CH2]S(=O)(=O)CC(=O)C=CC: [CH2-]S(=O)(=O)CC(=O)C=CC; 57.2
[O]Cc1cc2c(cn1)SCC2S(=O)(=O)Nc1cccc(Br)c1: O=S(=O)(Nc1cccc(Br)c1)C1CSc2cnc(C[O-])cc21; 60.4
O=S(=O)(Nc1cccc(Br)c1)[C]1CSc2cnc(CO)cc21: O=S(=O)(Nc1cccc(Br)c1)[C-]1CSc2cnc(CO)cc21; 67.2
NCC(O)C([O])CC(F)F: NCC(O)C([O-])CC(F)F; 69.0
NCC([O])C(O)CC(F)F: NCC([O-])C(O)CC(F)F; 69.8
CC=CC(=O)[CH]S(C)(=O)=O: CC=CC(=O)[CH-]S(C)(=O)=O; 74.0
O=S(=O)([N]c1cccc(Br)c1)C1CSc2cnc(CO)cc21: O=S(=O)([N-]c1cccc(Br)c1)C1CSc2cnc(CO)cc21; 86.9